Calculated positions (pm) and forces (nN, ±0.014), a distorted molecule. Atoms in the order of the SMILES, hydrogens last

O=C(C[N+](=O)[O-])[C@H](O)Cl

Energy above the relaxed shape: 798 zJ

{"atoms": ["O", "C", "C", "N", "O", "O", "C", "O", "Cl", "H", "H", "H", "H"],
 "positions": [[-37.7, 120.6, -147.6], [-23.3, 50.4, -68.3], [114.1, -57.6, -62.6], [102.4, -140.3, 41.6], [194.7, -175.8, 97.5], [6.5, -214.6, 45.6], [-119.8, 74.2, 63.9], [-219.6, 131.2, 22.0], [1.5, 130.7, 187.7], [134.2, -89.1, -169.1], [170.0, 22.4, -52.7], [-144.7, -39.0, 92.4], [-181.2, 176.3, -41.1]],
 "forces": [[-2.918, 16.046, -20.226], [4.597, -17.102, 20.566], [-8.321, 6.404, -8.996], [-5.701, -7.391, -2.653], [13.447, -0.338, 8.034], [-6.661, 0.256, -0.605], [9.943, -16.814, 2.89], [-11.857, 1.919, 5.515], [-0.841, 0.956, 0.065], [-1.017, -1.35, 2.573], [6.231, 5.095, 2.287], [0.813, 4.066, 0.444], [2.283, 8.252, -9.9]]}